Electron affinities of radicals (computed, gas phase, 298.15 K, ±0.5 kcal/mol)

radical	anion	electron affinity (kcal/mol)
CN(C)CC(=O)[CH]N	CN(C)CC(=O)[CH-]N	27.3
CN(C)[CH]C(=O)CN	CN(C)[CH-]C(=O)CN	29.6
CN(C)CC(=O)C[NH]	CN(C)CC(=O)C[NH-]	30.2
COCC([NH])=S	COCC([NH-])=S	67.0
[C]#CCC(F)F	[C-]#CCC(F)F	74.8